**Heats of reaction (calculated, gas phase, 298.15 K, machine-learned potential, ±3 kJ/mol)**

reaction: ΔH (kJ/mol), Gibbs energy of reaction (kJ/mol)
- CC(C)CC(C)(CN)CCl + Cl -> CC(C)CC(C)(C)CN + ClCl: 123, 120
- CCC + CCC(C)(C)CN -> CC(C)CC(C)(C)CN + C: -8, 0